**Proton affinities of Nc1ncco1 (computed, isolated molecules, 298.15 K, from a machine-learned potential, ±0.4 kcal/mol)**

ion formed     atom  proton affinity (kcal/mol)
Nc1[nH+]cco1   N     220.5
[NH3+]c1ncco1  N     193.1